Distorted molecules: calculated positions (bohr) and forces (hartree/bohr, ±0.00018); atoms in the order of the SMILES, hydrogens last

C[S@@](=O)/C=C\[C@H](O)Cl:

Energy above the relaxed shape: 0.1880 hartree

atom  x (bohr)  y (bohr)  z (bohr)  Fx (hartree/bohr)  Fy (hartree/bohr)  Fz (hartree/bohr)
C1    -1.043    -1.334    3.913     0.1711             0.5450             0.0647
S2    -2.737    0.726     1.701     -0.0391            -0.1053            -0.0151
O3    -1.350    2.947     1.406     0.0554             0.1190             0.0107
C4    -1.868    -0.984    -1.117    -0.1028            -0.0569            0.0311
C5    0.097     -1.025    -2.588    0.0325             0.0118             0.0035
C6    2.405     0.481     -2.444    0.0611             0.0629             0.0158
O7    3.125     1.779     -0.086    -0.0565            -0.0121            -0.0358
Cl8   1.709     3.132     -4.965    0.0042             -0.0164            0.0134
H9    1.051     -0.740    3.430     -0.0404            -0.0246            0.0132
H10   -1.506    -2.754    3.866     -0.1461            -0.4761            -0.0159
H11   -1.566    -0.262    6.090     0.0166             -0.0364            -0.0661
H12   -3.668    -2.381    -1.483    0.0502             0.0321             0.0005
H13   0.143     -2.218    -4.154    -0.0060            -0.0198            -0.0245
H14   4.259     -0.308    -3.376    -0.0432            0.0085             0.0258
H15   1.442     2.754     0.581     0.0431             -0.0318            -0.0212

Bond to hydrogen, length, relaxed length, force on H away from its neighbour:
C1–H9 2.230 2.056 -0.0474
C1–H10 1.494 2.057 0.4982
C1–H11 2.482 2.054 -0.0772
C4–H12 2.308 2.048 -0.0587
C5–H13 1.969 2.049 0.0313
C6–H14 2.220 2.054 -0.0499
O7–H15 2.056 1.860 -0.0572

CC(=O)O/N=C/C=C/N(C)C:

Energy above the relaxed shape: 0.0182 hartree

atom  x (bohr)  y (bohr)  z (bohr)  Fx (hartree/bohr)  Fy (hartree/bohr)  Fz (hartree/bohr)
C1    8.239     -0.556    -2.362    0.0088             -0.0147            0.0069
C2    8.253     -0.834    0.484     -0.0933            0.0225             -0.0738
O3    9.984     -1.043    1.753     0.0797             -0.0134            0.0620
O4    5.890     -0.649    1.599     -0.0087            -0.0027            0.0108
N5    3.765     -0.436    -0.060    0.0509             -0.0062            -0.0342
C6    1.783     -0.134    1.176     0.0045             0.0017             0.0629
C7    -0.572    0.148     0.054     -0.0211            0.0000             -0.0497
C8    -2.624    0.501     1.449     -0.0543            0.0082             0.0183
N9    -5.105    0.962     0.592     0.0304             0.0005             0.0172
C10   -7.151    0.286     2.272     -0.0074            -0.0178            -0.0277
C11   -5.586    0.695     -2.035    -0.0444            -0.0179            -0.0105
H12   7.155     -2.077    -3.207    -0.0034            0.0013             -0.0011
H13   10.181    -0.728    -2.953    0.0053             0.0015             -0.0030
H14   7.464     1.225     -2.947    -0.0051            0.0062             -0.0007
H15   1.914     -0.082    3.272     -0.0025            0.0001             -0.0118
H16   -0.743    0.084     -2.030    0.0050             0.0002             0.0157
H17   -2.550    0.509     3.518     0.0044             0.0000             -0.0076
H18   -7.628    -1.736    2.061     0.0021             0.0037             0.0056
H19   -8.850    1.309     1.771     -0.0014            0.0058             -0.0018
H20   -6.684    0.709     4.157     0.0072             0.0034             0.0235
H21   -4.392    1.854     -3.106    0.0195             0.0174             -0.0151
H22   -7.589    1.273     -2.496    0.0212             -0.0036            0.0088
H23   -5.415    -1.264    -2.753    0.0025             0.0037             0.0052

Bond to hydrogen, length, relaxed length, force on H away from its neighbour:
C1–H12 2.050 2.054 0.0013
C1–H13 2.037 2.050 0.0058
C1–H14 2.028 2.054 0.0076
C6–H15 2.101 2.055 -0.0119
C7–H16 2.092 2.040 -0.0161
C8–H17 2.070 2.049 -0.0074
C10–H18 2.088 2.068 -0.0046
C10–H19 2.046 2.055 0.0045
C10–H20 1.988 2.055 0.0247
C11–H21 1.979 2.058 0.0301
C11–H22 2.135 2.053 -0.0228
C11–H23 2.093 2.070 -0.0050

C=CCN/C=C/c1ccc(C(F)(F)F)cc1:

Energy above the relaxed shape: 0.0951 hartree

atom  x (bohr)  y (bohr)  z (bohr)  Fx (hartree/bohr)  Fy (hartree/bohr)  Fz (hartree/bohr)
C1    8.004     6.846     2.892     0.1788             0.0369             -0.0628
C2    5.977     5.869     3.190     -0.2132            0.0758             0.1635
C3    4.300     3.958     2.596     -0.0120            -0.0692            -0.0460
N4    1.991     4.738     1.348     0.0057             0.0083             0.0018
C5    0.415     2.952     0.308     0.0011             -0.0022            0.0007
C6    0.592     0.434     0.626     0.0000             0.0000             0.0001
C7    -1.220    -1.386    -0.388    -0.0008            0.0001             -0.0001
C8    -0.512    -3.928    -0.593    0.0004             0.0001             0.0000
C9    -2.140    -5.725    -1.581    -0.0007            0.0005             0.0000
C10   -4.538    -5.010    -2.388    0.0006             -0.0004            0.0001
C11   -6.327    -6.966    -3.368    0.0002             -0.0006            -0.0002
F12   -8.099    -5.974    -4.872    -0.0001            0.0002             -0.0002
F13   -7.552    -8.159    -1.491    0.0001             0.0001             0.0000
F14   -5.131    -8.760    -4.697    -0.0002            0.0003             0.0003
C15   -5.296    -2.502    -2.173    0.0001             0.0004             -0.0001
C16   -3.659    -0.717    -1.174    0.0001             -0.0003            0.0002
H17   9.029     5.728     1.523     0.0248             0.0046             -0.0085
H18   8.946     8.481     3.669     -0.0096            -0.0021            0.0027
H19   4.665     7.354     4.970     0.0297             -0.0371            -0.0443
H20   5.532     2.879     1.325     -0.0100            -0.0221            -0.0108
H21   3.775     2.704     4.152     0.0053             0.0063             0.0024
H22   2.143     6.351     0.352     -0.0006            0.0005             0.0010
H23   -1.102    3.751     -0.808    0.0001             0.0005             0.0003
H24   2.183     -0.352    1.642     0.0002             0.0000             -0.0003
H25   1.359     -4.489    0.013     0.0000             -0.0001            0.0000
H26   -1.549    -7.672    -1.739    0.0001             -0.0003            -0.0001
H27   -7.167    -1.950    -2.774    0.0000             0.0000             0.0000
H28   -4.307    1.209     -0.968    0.0000             0.0001             0.0000

Bond to hydrogen, length, relaxed length, force on H away from its neighbour:
C1–H17 2.043 2.043 0.0156
C1–H18 2.041 2.041 -0.0051
C2–H19 2.664 2.049 -0.0649
C3–H20 2.073 2.073 0.0122
C3–H21 2.066 2.066 -0.0034
N4–H22 1.902 1.902 -0.0001
C5–H23 2.046 2.046 0.0000
C6–H24 2.045 2.045 0.0000
C8–H25 2.045 2.045 0.0000
C9–H26 2.041 2.041 0.0003
C15–H27 2.041 2.041 0.0000
C16–H28 2.043 2.043 0.0001

COC(=O)COC(=O)/C=C\Oc1ccccc1:

Energy above the relaxed shape: 0.2649 hartree

atom  x (bohr)  y (bohr)  z (bohr)  Fx (hartree/bohr)  Fy (hartree/bohr)  Fz (hartree/bohr)
C1    7.742     -1.123    7.361     0.0430             -0.2361            -0.0914
O2    7.930     -0.267    5.013     0.0441             0.0360             -0.0381
C3    6.111     1.164     4.304     -0.0738            0.0232             -0.0657
O4    4.044     1.549     5.375     0.0689             -0.0053            -0.0256
C5    6.917     2.036     1.258     -0.0843            0.1473             0.1570
O6    4.754     3.648     0.488     0.0072             -0.0717            -0.0061
C7    2.893     1.941     -0.095    -0.0524            0.1619             -0.0520
O8    2.794     -0.173    -0.243    0.0496             -0.1878            0.0274
C9    0.746     3.161     -1.277    0.0243             0.1748             0.0234
C10   -1.451    2.488     -2.112    0.0129             -0.0186            -0.0082
O11   -1.526    0.023     -2.502    -0.1101            -0.0432            -0.0271
C12   -4.162    -0.553    -3.084    0.0111             -0.0909            -0.0523
C13   -4.660    -2.651    -4.959    0.0138             0.0317             0.0614
C14   -7.042    -3.764    -5.084    0.0246             0.0040             -0.0644
C15   -9.246    -2.607    -4.062    -0.0514            -0.0742            0.0031
C16   -8.840    -0.974    -2.131    0.0425             0.0670             -0.0133
C17   -6.332    0.185     -1.962    -0.0066            0.0389             0.0790
H18   9.353     -2.404    7.801     -0.0064            0.0278             0.0054
H19   6.138     -2.699    7.068     0.0272             0.0180             0.0152
H20   6.875     -0.231    8.527     -0.0813            0.1307             0.1471
H21   7.377     0.552     0.329     0.0331             -0.0899            -0.0712
H22   7.964     3.696     1.772     0.0403             -0.0119            -0.0103
H23   0.900     5.376     -1.400    -0.0005            -0.0400            0.0099
H24   -3.076    3.557     -2.737    0.0088             0.0089             0.0012
H25   -3.010    -3.520    -5.772    -0.0004            -0.0023            -0.0069
H26   -6.927    -5.194    -6.714    -0.0216            0.0150             0.0328
H27   -11.305   -3.681    -4.364    0.0589             0.0353             0.0062
H28   -10.066   0.337     -1.129    -0.0163            -0.0211            -0.0019
H29   -6.138    1.656     -0.304    -0.0052            -0.0277            -0.0345

Bond to hydrogen, length, relaxed length, force on H away from its neighbour:
C1–H18 2.105 2.046 -0.0207
C1–H19 2.268 2.054 -0.0337
C1–H20 1.705 2.053 0.2103
C5–H21 1.810 2.055 0.1186
C5–H22 2.029 2.055 0.0085
C9–H23 2.224 2.035 -0.0404
C10–H24 2.043 2.049 -0.0027
C13–H25 2.034 2.041 0.0034
C14–H26 2.171 2.041 -0.0356
C15–H27 2.342 2.040 -0.0688
C16–H28 2.056 2.041 -0.0047
C17–H29 2.225 2.043 -0.0445

CC(=O)O/C=C(\C)CC#N:

Energy above the relaxed shape: 0.0671 hartree

atom  x (bohr)  y (bohr)  z (bohr)  Fx (hartree/bohr)  Fy (hartree/bohr)  Fz (hartree/bohr)
C1    -4.958    -4.257    0.685     -0.0731            -0.0611            0.0907
C2    -2.677    -3.783    -0.501    0.0513             0.0492             0.0043
O3    -1.746    -5.050    -2.046    0.0321             -0.0258            -0.0399
O4    -1.593    -1.482    0.378     -0.0306            -0.0266            0.0005
C5    0.609     -0.711    -0.671    -0.0099            -0.0556            -0.0272
C6    1.664     1.336     0.180     0.0597             -0.0481            -0.0837
C7    0.618     2.791     1.992     0.0205             0.1548             0.0808
C8    4.149     1.895     -1.068    0.0147             0.0757             -0.0048
C9    4.196     4.610     -2.286    -0.0054            -0.1153            0.0523
N10   3.981     6.476     -3.268    -0.0048            0.0789             -0.0387
H11   -5.954    -6.077    0.149     0.0224             0.0210             -0.0018
H12   -6.270    -2.829    0.333     -0.0203            0.0285             -0.0021
H13   -4.786    -4.441    2.908     0.0010             0.0102             -0.0452
H14   1.354     -2.037    -2.111    -0.0034            0.0153             0.0100
H15   0.405     4.975     1.348     0.0021             -0.0464            0.0057
H16   1.943     3.217     3.675     -0.0157            -0.0143            -0.0211
H17   -1.120    2.346     2.739     -0.0370            -0.0195            0.0114
H18   4.990     0.751     -2.511    -0.0128            -0.0181            -0.0064
H19   5.619     2.088     0.311     0.0090             -0.0027            0.0151

Bond to hydrogen, length, relaxed length, force on H away from its neighbour:
C1–H11 2.143 2.048 -0.0278
C1–H12 1.971 2.056 0.0345
C1–H13 2.237 2.055 -0.0457
C5–H14 2.094 2.040 -0.0178
C7–H15 2.287 2.062 -0.0461
C7–H16 2.184 2.063 -0.0286
C7–H17 1.943 2.051 0.0419
C8–H18 2.024 2.059 0.0095
C8–H19 2.025 2.063 0.0166